# Conformers (computed, gas phase, atoms numbered as in the SMILES, hydrogens last, from a machine-learned potential, ±0.4 kJ/mol)

## CCc1ccc(NC(C)=O)c(O)c1

conformer: shape, relative energy (kJ/mol)
1: C1-C2-C3-C4 -83°; C5-C6-N7-C8 142°; C6-N7-C8-C9 -174°; C6-C11-O12-H25 34°; hydrogen bond O12-H···O10 1.68 Å, 0.00
2: C1-C2-C3-C4 -93°; C5-C6-N7-C8 1°; C6-N7-C8-C9 -178°; C6-C11-O12-H25 -179°, 10.86
3: C1-C2-C3-C4 -94°; C5-C6-N7-C8 0°; C6-N7-C8-C9 177°; C6-C11-O12-H25 179°, 11.05

## CN(C)c1cc(C(N)=O)ccc1C(C)(C)C

1: C1-N2-C4-C5 -63°; C5-C6-C7-N8 162°; C6-C7-N8-H24 -171°; C11-C12-C13-C14 0°, 0.00
2: C1-N2-C4-C5 63°; C5-C6-C7-N8 20°; C6-C7-N8-H24 171°; C11-C12-C13-C14 -118°, 2.06
3: C1-N2-C4-C5 -31°; C5-C6-C7-N8 -162°; C6-C7-N8-H24 171°; C11-C12-C13-C14 168°, 15.26

## CN(C)c1ccc(C#N)c(O)c1

1: C1-N2-C4-C5 169°; C7-C10-O11-H21 0°, 0.00
2: C1-N2-C4-C5 -13°; C7-C10-O11-H21 180°, 12.81